Calculated geometry and vibrations (gas phase, Å, at the energy minimum)

COC(=O)C[C@H](C)SC, C6H12O2S

21
COC(=O)C[C@H](C)SC C6H12O2S
O -0.1694 1.7273 -0.9737
C 2.1910 -0.0955 0.3973
C -0.4119 0.5584 -1.1387
S 0.7753 -1.3309 2.3338
C -0.8109 -0.9411 3.0896
H 0.5199 0.8342 1.3725
H 0.0526 -1.4523 -0.5966
H -1.6459 -1.2007 2.4424
H -1.2211 -0.6935 0.3332
C -0.2353 -0.5239 -0.1048
H -1.8874 1.7680 -2.9520
H -1.5297 0.4926 -4.1502
H 2.2379 0.6193 -0.4230
H 2.4855 -1.0766 0.0224
H -0.8803 -1.5348 3.9979
H -0.8590 0.1137 3.3532
C -1.1536 1.0441 -3.2967
O -0.9089 0.0626 -2.2826
H -0.2331 1.5637 -3.5483
C 0.7798 -0.1428 0.9641
H 2.9046 0.2081 1.1602

Harmonic vibrations (cm^-1): 22, 58, 76, 127, 156, 170, 174, 200, 236, 296, 304, 340, 391, 456, 601, 681, 740, 769, 897, 912, 928, 970, 977, 1027, 1064, 1117, 1152, 1185, 1195, 1222, 1263, 1272, 1348, 1361, 1398, 1414, 1462, 1478, 1480, 1492, 1497, 1502, 1508, 1509, 1791, 3039, 3042, 3056, 3066, 3070, 3111, 3117, 3127, 3133, 3144, 3148, 3180
Zero-point energy: 463 kJ/mol
Entropy at 298.15 K (vibrations below 60 cm^-1 counted as 60): 446.1 J/(mol K)
Rotational constants (GHz): 2.918, 0.630, 0.581

CN(C)[C@H](O)CS(C)(=O)=O, C5H13NO3S

23
CN(C)[C@H](O)CS(C)(=O)=O C5H13NO3S
H -0.8442 2.4173 1.8412
H 2.9579 -1.1428 -2.5352
O -0.8660 1.4183 -0.6088
H -2.1595 -0.1165 2.6685
O 0.5542 0.3006 -2.7775
C -1.9482 -0.0115 1.6064
H -0.4433 1.4025 3.2428
H -0.5398 1.4359 -1.5176
H 2.6595 -0.2810 -1.0032
H 0.8078 1.8146 2.0669
H 2.5007 -2.0693 -1.0793
C 2.3777 -1.1328 -1.6154
H -1.2515 -1.1139 -0.9173
C -0.1147 0.4409 0.0882
C -0.2249 -0.9150 -0.6103
H -2.6198 0.7433 1.1858
C -0.2460 1.5673 2.1853
S 0.6944 -0.9779 -2.1262
H 0.1307 -1.7257 0.0239
O 0.3349 -2.1741 -2.8245
H 0.9376 0.7463 0.1206
H -2.1556 -0.9683 1.1322
N -0.5418 0.3419 1.4536

Harmonic vibrations (cm^-1): 49, 78, 103, 155, 197, 224, 237, 246, 269, 280, 293, 354, 372, 435, 468, 522, 536, 547, 618, 727, 796, 860, 887, 971, 974, 1032, 1064, 1072, 1085, 1121, 1164, 1192, 1199, 1216, 1263, 1304, 1347, 1358, 1366, 1390, 1435, 1445, 1446, 1462, 1465, 1485, 1492, 1507, 1513, 1529, 3001, 3005, 3012, 3064, 3073, 3088, 3097, 3124, 3130, 3142, 3169, 3178, 3742
Zero-point energy: 508 kJ/mol
Entropy at 298.15 K (vibrations below 60 cm^-1 counted as 60): 443.1 J/(mol K)
Rotational constants (GHz): 2.355, 0.627, 0.619